**Calculated conformers (gas phase, atoms numbered as in the SMILES, hydrogens last, ±0.4 kJ/mol)**

COC(=O)[C@@H]1C[C@@H](S(C)(=O)=O)CO1:

{"conformer": "1", "shape": "C1-O2-C3-O4 -1°; O2-C3-C5-C6 -81°; C6-C7-S8-C9 62°", "relative_energy_kj_per_mol": 0.00}
{"conformer": "2", "shape": "C1-O2-C3-O4 -1°; O2-C3-C5-C6 -97°; C6-C7-S8-C9 -180°", "relative_energy_kj_per_mol": 0.62}
{"conformer": "3", "shape": "C1-O2-C3-O4 1°; O2-C3-C5-C6 -131°; C6-C7-S8-C9 -67°", "relative_energy_kj_per_mol": 2.99}
{"conformer": "4", "shape": "C1-O2-C3-O4 -1°; O2-C3-C5-C6 90°; C6-C7-S8-C9 59°", "relative_energy_kj_per_mol": 3.13}

C=C(CO/C=C\OC(F)(F)F)c1ccc(N)cc1:

{"conformer": "1", "shape": "C1-C2-C3-O4 9°; C2-C3-O4-C5 79°; C3-O4-C5-C6 -1°; C5-C6-O7-C8 -145°; C6-O7-C8-F9 180°", "relative_energy_kj_per_mol": 0.00}
{"conformer": "2", "shape": "C1-C2-C3-O4 -137°; C2-C3-O4-C5 56°; C3-O4-C5-C6 31°; C5-C6-O7-C8 -157°; C6-O7-C8-F9 178°", "relative_energy_kj_per_mol": 0.41}
{"conformer": "3", "shape": "C1-C2-C3-O4 8°; C2-C3-O4-C5 78°; C3-O4-C5-C6 -172°; C5-C6-O7-C8 -146°; C6-O7-C8-F9 -179°", "relative_energy_kj_per_mol": 0.80}
{"conformer": "4", "shape": "C1-C2-C3-O4 8°; C2-C3-O4-C5 79°; C3-O4-C5-C6 0°; C5-C6-O7-C8 126°; C6-O7-C8-F9 56°", "relative_energy_kj_per_mol": 3.08}
{"conformer": "5", "shape": "C1-C2-C3-O4 13°; C2-C3-O4-C5 76°; C3-O4-C5-C6 -1°; C5-C6-O7-C8 170°; C6-O7-C8-F9 60°", "relative_energy_kj_per_mol": 4.70}

COc1ncccc1P(C)C:

{"conformer": "1", "shape": "C1-O2-C3-N4 -3°; C7-C8-P9-C10 -12°", "relative_energy_kj_per_mol": 0.00}
{"conformer": "2", "shape": "C1-O2-C3-N4 0°; C7-C8-P9-C10 128°", "relative_energy_kj_per_mol": 1.33}
{"conformer": "3", "shape": "C1-O2-C3-N4 0°; C7-C8-P9-C10 51°", "relative_energy_kj_per_mol": 11.59}

NCN(C(=O)CO[C@@]1(F)CCCCCN1)[C@H]1COCc2c[nH]cc21:

{"conformer": "1", "shape": "H25-N1-C2-N3 -59°; N1-C2-N3-C4 -88°; C2-N3-C4-O5 171°; N3-C4-C6-O7 64°; C4-C6-O7-C8 -167°; hydrogen bond N1-H···O18 2.13 Å; hydrogen bond N1-H···O7 2.28 Å", "relative_energy_kj_per_mol": 0.00}
{"conformer": "2", "shape": "H25-N1-C2-N3 74°; N1-C2-N3-C4 97°; C2-N3-C4-O5 168°; N3-C4-C6-O7 -57°; C4-C6-O7-C8 157°; hydrogen bond N1-H···O7 2.23 Å", "relative_energy_kj_per_mol": 8.52}
{"conformer": "3", "shape": "H25-N1-C2-N3 73°; N1-C2-N3-C4 -71°; C2-N3-C4-O5 -6°; N3-C4-C6-O7 -174°; C4-C6-O7-C8 96°", "relative_energy_kj_per_mol": 26.55}
{"conformer": "4", "shape": "H25-N1-C2-N3 72°; N1-C2-N3-C4 -86°; C2-N3-C4-O5 7°; N3-C4-C6-O7 158°; C4-C6-O7-C8 -94°", "relative_energy_kj_per_mol": 33.08}
{"conformer": "5", "shape": "H25-N1-C2-N3 -165°; N1-C2-N3-C4 -100°; C2-N3-C4-O5 -174°; N3-C4-C6-O7 55°; C4-C6-O7-C8 172°; hydrogen bond N1-H···O7 2.25 Å", "relative_energy_kj_per_mol": 33.20}

NC(=O)CC[C@@H](Br)B(O)O:

{"conformer": "1", "shape": "H11-N1-C2-O3 7°; N1-C2-C4-C5 105°; C2-C4-C5-C6 -63°; C4-C5-C6-Br7 175°; C5-C6-B8-O9 76°; hydrogen bond N1-H···O9 2.17 Å", "relative_energy_kj_per_mol": 0.00}
{"conformer": "2", "shape": "H11-N1-C2-O3 0°; N1-C2-C4-C5 -170°; C2-C4-C5-C6 90°; C4-C5-C6-Br7 161°; C5-C6-B8-O9 180°; hydrogen bond O10-H···O3 1.80 Å", "relative_energy_kj_per_mol": 11.30}
{"conformer": "3", "shape": "H11-N1-C2-O3 1°; N1-C2-C4-C5 144°; C2-C4-C5-C6 171°; C4-C5-C6-Br7 63°; C5-C6-B8-O9 148°", "relative_energy_kj_per_mol": 23.10}
{"conformer": "4", "shape": "H11-N1-C2-O3 -2°; N1-C2-C4-C5 -161°; C2-C4-C5-C6 -176°; C4-C5-C6-Br7 -58°; C5-C6-B8-O9 -33°", "relative_energy_kj_per_mol": 26.75}

N#Cc1ccc(/C=C/C(=O)CC2CC2)cc1:

{"conformer": "1", "shape": "C5-C6-C7-C8 -174°; C7-C8-C9-O10 1°; C8-C9-C11-C12 -175°; C9-C11-C12-C13 159°", "relative_energy_kj_per_mol": 0.00}
{"conformer": "2", "shape": "C5-C6-C7-C8 178°; C7-C8-C9-O10 1°; C8-C9-C11-C12 62°; C9-C11-C12-C13 -92°", "relative_energy_kj_per_mol": 0.67}
{"conformer": "3", "shape": "C5-C6-C7-C8 170°; C7-C8-C9-O10 -4°; C8-C9-C11-C12 69°; C9-C11-C12-C13 -161°", "relative_energy_kj_per_mol": 0.80}
{"conformer": "4", "shape": "C5-C6-C7-C8 3°; C7-C8-C9-O10 2°; C8-C9-C11-C12 68°; C9-C11-C12-C13 148°", "relative_energy_kj_per_mol": 0.90}